Computed reaction enthalpies from bond strengths (gas phase, 298.15 K, bond dissociation enthalpies in kcal/mol, ±0.6 kcal/mol)

CC(=O)c1cccc(CCS(C)(=O)=O)c1 + OO (hydrogen peroxide) → CC(=O)c1cccc(CCO)c1 + CS(=O)(=O)O; broken C-S in CC(=O)c1cccc(CCS(C)(=O)=O)c1 73.5, O-O in OO (hydrogen peroxide) 50.1; formed C-O in CC(=O)c1cccc(CCO)c1 95.4, S-O in CS(=O)(=O)O 90.4; ΔH 123.6 - 185.8 = -62.2 kcal/mol